## Computed bonds broken and formed (gas phase, 298.15 K, bond dissociation enthalpies in kcal/mol, machine-learned potential, ±0.5 kcal/mol)

CC(=O)CCC(C)[N+](=O)[O-] + C → CC + CC(=O)CCC[N+](=O)[O-]
Broken: C-C in CC(=O)CCC(C)[N+](=O)[O-] 89.4, C-H in C 104.7
Formed: C-C in CC 90.0, C-H in CC(=O)CCC[N+](=O)[O-] 97.7
ΔH = 194.1 - 187.7 = 6.4 kcal/mol

CC(=O)NC(C)CCC1CC1 + BrBr → CC(=O)NC(C)CBr + BrCC1CC1
Broken: C-C in CC(=O)NC(C)CCC1CC1 86.8, Br-Br in BrBr 46.0
Formed: C-Br in CC(=O)NC(C)CBr 72.6, C-Br in BrCC1CC1 68.8
ΔH = 132.8 - 141.4 = -8.6 kcal/mol

CC(=O)NC(C)CCCO + ClCl → OCCCCl + CC(=O)NC(C)Cl
Broken: C-C in CC(=O)NC(C)CCCO 87.1, Cl-Cl in ClCl 57.8
Formed: C-Cl in OCCCCl 85.8, C-Cl in CC(=O)NC(C)Cl 79.6
ΔH = 144.9 - 165.4 = -20.5 kcal/mol

CC(=O)NC(C)CCCl + Br → ClCCBr + CCNC(C)=O
Broken: C-C in CC(=O)NC(C)CCCl 83.3, Br-H in Br 87.2
Formed: C-Br in ClCCBr 70.1, C-H in CCNC(C)=O 93.0
ΔH = 170.5 - 163.1 = 7.4 kcal/mol